## Conformers of C#CC/C=C\C(=O)COC(F)(F)F, computed (gas phase, atoms numbered as in the SMILES, hydrogens last, from a machine-learned potential, ±0.4 kJ/mol)

conformer	shape	energy above the lowest (kJ/mol)
1	C2-C3-C4-C5 179°; C4-C5-C6-O7 0°; C5-C6-C8-O9 -4°; C6-C8-O9-C10 176°; C8-O9-C10-F11 -61°	0.0
2	C2-C3-C4-C5 167°; C4-C5-C6-O7 8°; C5-C6-C8-O9 -3°; C6-C8-O9-C10 178°; C8-O9-C10-F11 179°	0.2
3	C2-C3-C4-C5 169°; C4-C5-C6-O7 9°; C5-C6-C8-O9 23°; C6-C8-O9-C10 88°; C8-O9-C10-F11 -53°	0.4